Calculated positions (Å) and forces (eV/Å, ±0.009), a distorted molecule. Atoms in the order of the SMILES, hydrogens last

# C#C/C=C\S[C@@H](C=C)[N+](=O)[O-]

Energy above the relaxed shape: 1.153 eV

atom x y z Fx Fy Fz
C1 1.671 2.387 -3.229 -0.739 0.104 3.136
C2 1.369 2.487 -2.020 1.213 0.118 -4.819
C3 0.992 2.689 -0.704 -1.250 -3.704 0.513
C4 0.437 1.581 -0.037 1.482 5.185 1.573
S5 0.277 0.085 -0.729 -0.919 -2.554 0.732
C6 -0.460 -0.830 0.790 0.055 0.870 -0.971
C7 -0.938 -2.169 0.376 2.918 -1.538 -0.965
C8 -2.181 -2.591 0.463 -1.065 3.646 1.569
N9 0.635 -0.898 1.900 -5.799 3.996 -1.286
O10 0.427 0.001 2.729 1.394 -0.883 0.334
O11 1.416 -1.734 1.804 3.999 -3.082 0.660
H12 1.956 2.238 -4.244 -0.034 0.013 0.105
H13 1.215 3.612 -0.275 -0.022 1.144 1.024
H14 0.271 1.831 1.040 -0.239 -1.016 -0.918
H15 -1.258 -0.212 1.210 0.308 -0.089 -0.142
H16 -0.099 -2.854 -0.031 -1.521 1.087 0.718
H17 -2.556 -3.508 0.246 -0.531 -2.594 -0.875
H18 -2.946 -1.875 0.866 0.750 -0.702 -0.387